## Geometry and vibrations (computed, gas phase, Å, at the energy minimum)

### CC(=O)NCCS(C)(=O)=O, C5H11NO3S

Frequencies (harmonic, cm-1): 5, 35, 48, 77, 133, 174, 201, 246, 296, 318, 362, 411, 464, 493, 517, 552, 605, 656, 692, 785, 846, 898, 963, 972, 993, 1011, 1051, 1063, 1132, 1179, 1194, 1260, 1301, 1349, 1356, 1365, 1401, 1411, 1453, 1463, 1464, 1479, 1482, 1495, 1558, 1746, 3058, 3062, 3071, 3085, 3137, 3138, 3143, 3161, 3169, 3177, 3631
Zero-point energy: 447.3 kJ/mol
Entropy at 298.15 K (vibrations below 60 cm^-1 counted as 60): 451.8 J/(mol K)
Rotational constants (GHz): 2.358, 0.630, 0.607

21
C5H11NO3S
O -1.5141 -0.3487 -1.1571
S -0.9262 -1.5706 -0.6771
O 1.5387 1.6386 1.5113
H -2.9290 -2.6415 -0.2492
H -1.6344 -3.2447 0.8201
H 1.6927 -0.8185 -1.3145
N 1.0499 1.0200 -0.6052
H 0.0406 -0.5862 1.2470
C 0.3977 3.2374 0.1408
H 0.4000 1.1771 -1.3564
H 0.2829 3.4258 -0.9238
H 0.8401 -2.1022 0.7492
H -2.4135 -1.6583 1.1494
H -0.5855 3.2497 0.6088
O -0.4521 -2.5374 -1.6250
H 0.9964 4.0226 0.5929
C -2.0920 -2.3605 0.3856
C 1.0474 1.9087 0.4277
C 0.4220 -1.1580 0.4021
H 2.3722 -0.3116 0.2362
C 1.4660 -0.3418 -0.3628

### CC(=O)OCCC(N)=O, C5H9NO3

Frequencies (harmonic, cm-1): 36, 51, 70, 122, 153, 208, 331, 347, 440, 483, 516, 539, 555, 610, 644, 692, 796, 847, 931, 998, 1019, 1072, 1076, 1111, 1148, 1252, 1278, 1307, 1368, 1398, 1411, 1430, 1458, 1479, 1488, 1521, 1657, 1761, 1783, 3058, 3068, 3087, 3122, 3144, 3145, 3185, 3555, 3696
Zero-point energy: 385.5 kJ/mol
Entropy at 298.15 K (vibrations below 60 cm^-1 counted as 60): 412.4 J/(mol K)
Rotational constants (GHz): 2.902, 0.989, 0.908

18
C5H9NO3
C 1.3326 0.2788 0.3677
H -0.9323 -0.1410 1.4496
C -0.5536 1.3287 -0.6446
O -0.0714 -3.1115 0.8126
C 1.3417 -1.2188 0.5709
C 0.0431 -1.9086 0.9550
C -1.1606 1.6844 -1.9656
H -1.2655 0.7898 -2.5744
H 2.3440 0.6288 0.1760
H -1.7879 -1.6115 1.7327
H 0.9334 0.8173 1.2232
H -0.4983 2.3684 -2.4927
H 1.7076 -1.7205 -0.3223
O -1.0138 1.6263 0.4324
H 2.0505 -1.4454 1.3707
H -2.1246 2.1524 -1.8055
N -0.9233 -1.1449 1.5236
O 0.5783 0.6276 -0.8094

### CC(=O)OCC[C@@H]1CO1, C6H10O3

Frequencies (harmonic, cm-1): 42, 50, 62, 87, 135, 190, 318, 323, 419, 451, 541, 614, 657, 758, 830, 857, 912, 940, 964, 1019, 1061, 1073, 1095, 1125, 1151, 1163, 1184, 1264, 1276, 1291, 1313, 1365, 1405, 1425, 1461, 1477, 1480, 1488, 1499, 1537, 1799, 3052, 3066, 3087, 3105, 3112, 3141, 3142, 3150, 3182, 3207
Zero-point energy: 414.8 kJ/mol
Entropy at 298.15 K (vibrations below 60 cm^-1 counted as 60): 415.6 J/(mol K)
Rotational constants (GHz): 3.941, 0.777, 0.744

19
C6H10O3
H -3.0735 0.3656 2.0678
H -3.8534 0.4032 0.4050
H -0.0430 1.1561 1.1015
H 2.5636 -0.5392 -2.6616
H 1.3151 0.6854 -2.8203
C 2.2227 0.4209 -2.2812
C -3.0062 0.1200 1.0153
C -0.4299 0.1416 1.2059
O 2.4107 0.9803 0.0525
H -1.6025 0.1457 -0.6608
H 0.2467 -1.8660 0.8243
H -0.6576 -0.0257 2.2601
O -2.4706 -1.1776 0.7352
O 1.0091 -0.6576 -0.5914
C 0.6351 -0.8519 0.7847
H 1.5201 -0.7637 1.4096
C -1.6874 -0.0240 0.4068
H 2.9814 1.1791 -2.4359
C 1.9196 0.3077 -0.8174

### CC(=O)OCCCC(=O)O, C6H10O4

Frequencies (harmonic, cm-1): 31, 39, 51, 68, 100, 134, 226, 280, 335, 409, 459, 501, 528, 611, 624, 658, 665, 774, 843, 888, 917, 966, 1024, 1072, 1076, 1090, 1120, 1178, 1220, 1268, 1286, 1326, 1332, 1397, 1408, 1420, 1437, 1467, 1480, 1484, 1488, 1506, 1799, 1815, 3061, 3066, 3066, 3093, 3105, 3118, 3141, 3158, 3182, 3770
Zero-point energy: 428.0 kJ/mol
Entropy at 298.15 K (vibrations below 60 cm^-1 counted as 60): 441.6 J/(mol K)
Rotational constants (GHz): 2.852, 0.623, 0.576

20
C6H10O4
C -0.8177 -0.3467 0.9450
C -1.7589 1.1991 -0.5713
H 1.3312 -0.1262 -0.7859
H 1.5942 -1.8268 -1.0717
H -2.4288 2.7609 -1.8436
C -1.6087 2.5697 -1.1615
O 1.9235 -1.5866 1.9365
O -2.6315 0.4145 -0.8420
C -0.2040 -1.4107 0.0570
H -1.5950 3.3132 -0.3679
H -0.2497 -0.2264 1.8625
C 1.2350 -1.1115 -0.3299
H -1.8507 -0.5933 1.1773
H -0.2501 -2.3589 0.5931
C 2.1843 -1.1802 0.8338
O 3.4129 -0.7360 0.4988
O -0.7768 0.9492 0.3147
H 3.9594 -0.8285 1.2895
H -0.6601 2.6354 -1.6908
H -0.8084 -1.5102 -0.8435

### CC(=O)OCCF, C4H7FO2

Frequencies (harmonic, cm-1): 51, 72, 94, 150, 260, 340, 439, 504, 613, 656, 837, 890, 949, 1019, 1074, 1096, 1125, 1151, 1273, 1290, 1330, 1402, 1418, 1440, 1478, 1482, 1488, 1514, 1799, 3068, 3069, 3084, 3135, 3143, 3153, 3184
Zero-point energy: 293.5 kJ/mol
Entropy at 298.15 K (vibrations below 60 cm^-1 counted as 60): 370.5 J/(mol K)
Rotational constants (GHz): 5.323, 1.513, 1.399

14
C4H7FO2
C 0.9091 0.5079 0.3702
F -1.5794 -1.6000 -1.5308
C -1.3635 -0.0722 0.2631
H 2.9144 1.1876 0.2767
H -2.2506 0.4254 -0.1186
H -2.1493 -2.0535 0.3431
O 1.0379 -0.1838 1.3477
H -0.3951 -1.9811 0.0488
C 1.9934 1.3102 -0.2810
H 2.1274 0.9753 -1.3074
O -0.2599 0.6568 -0.2842
H -1.3384 -0.0189 1.3501
H 1.7064 2.3588 -0.3106
C -1.3524 -1.5126 -0.1670

### CC(=O)OCCOC(F)(F)F, C5H7F3O3

Frequencies (harmonic, cm-1): 15, 37, 47, 79, 106, 164, 178, 244, 333, 428, 440, 441, 492, 598, 613, 626, 657, 695, 826, 871, 932, 987, 1021, 1075, 1104, 1127, 1151, 1192, 1264, 1276, 1291, 1325, 1338, 1408, 1425, 1450, 1480, 1483, 1487, 1520, 1802, 3068, 3069, 3090, 3137, 3144, 3157, 3185
Zero-point energy: 340.2 kJ/mol
Entropy at 298.15 K (vibrations below 60 cm^-1 counted as 60): 447.3 J/(mol K)
Rotational constants (GHz): 2.257, 0.511, 0.491

18
C5H7F3O3
F 2.4910 1.9085 -2.0459
H -2.4186 -2.8738 0.6764
H -0.6648 -2.8295 0.9952
O 1.6548 0.7920 -0.3131
O -0.5477 -0.2493 1.2150
H 0.1639 1.5946 1.5734
H 0.2971 2.2604 -0.8557
C -0.4130 1.1089 0.7919
F 1.9328 -0.1447 -2.3123
C 0.3006 1.2211 -0.5269
F 3.6231 0.3532 -1.0733
C -1.5577 -0.9353 0.6397
H -1.3953 1.5682 0.7047
O -2.2955 -0.4574 -0.1831
C -1.6177 -2.3346 1.1682
H -1.7855 -2.3084 2.2427
C 2.4058 0.7296 -1.4165
H -0.1733 0.5963 -1.2805